**Proton affinities (computed, gas phase, 298.15 K, machine-learned potential, ±2 kJ/mol)**

CC(CO)CCC1CC1:

| ion formed | atom | proton affinity (kJ/mol) |
| --- | --- | --- |
| CC(C[OH2+])CCC1CC1 | O | 830 |

COCC(N)CCl:

| ion formed | atom | proton affinity (kJ/mol) |
| --- | --- | --- |
| COCC([NH3+])CCl | N | 929 |

C=Cc1c(SC(C)=O)cc(C(=O)OC(C)(C)C)c2ncsc12:

| ion formed | atom | proton affinity (kJ/mol) |
| --- | --- | --- |
| C=Cc1c(SC(C)=O)cc(C(=O)OC(C)(C)C)c2[nH+]csc12 | N | 979 |
| C=Cc1c(SC(C)=O)cc(C(=[OH+])OC(C)(C)C)c2ncsc12 | O | 960 |
| C=Cc1c(SC(C)=[OH+])cc(C(=O)OC(C)(C)C)c2ncsc12 | O | 869 |
| C=Cc1c([SH+]C(C)=O)cc(C(=O)OC(C)(C)C)c2ncsc12 | S | 810 |

CS(=O)(=O)CC=NCC(=O)O:

| ion formed | atom | proton affinity (kJ/mol) |
| --- | --- | --- |
| CS(=O)(=O)CC=[NH+]CC(=O)O | N | 903 |
| CS(=O)(=O)CC=NCC(O)=[OH+] | O | 869 |
| CS(=O)(=[OH+])CC=NCC(=O)O | O | 866 |